Enthalpies of isomers (computed, gas phase, 298.15 K, ±0.3 kcal/mol)

C5H16SSi2:

isomer: ΔH relative to the lowest isomer listed (kcal/mol)
C[Si](C)(C)CSC[SiH3]: 0.0
CSC[SiH2][Si](C)(C)C: 2.5

C7H12F2O:

CO[C@H]1CC[C@@H](C(F)F)C1: 0.0
CO[C@H]1CC[C@H](C(F)F)C1: 0.6

C8H9ClF2N6OS:

CO[C@H](Cl)[C@](c1nnc[nH]1)(c1nc(N)ns1)C(F)F: 0.0
CO[C@H](Cl)[C@@](c1nnc[nH]1)(c1nc(N)ns1)C(F)F: 0.7